# Electron affinities of radicals (computed, isolated molecules, 298.15 K, machine-learned potential, ±0.02 eV)

radical	anion	electron affinity (eV)
COC(=O)[CH]OCO	COC(=O)[CH-]OCO	1.702
COC(=O)COC[O]	COC(=O)COC[O-]	2.531